Computed geometry and vibrations (isolated molecules, Å, at the energy minimum)

**COC/C=C/C=C\C=C/C#N, C9H11NO**

Vibrational wavenumbers, cm⁻¹: 36, 58, 64, 83, 108, 167, 194, 214, 237, 286, 318, 329, 386, 409, 568, 594, 652, 743, 744, 791, 850, 916, 937, 967, 993, 1020, 1040, 1052, 1072, 1165, 1175, 1188, 1224, 1241, 1269, 1272, 1299, 1334, 1394, 1425, 1472, 1482, 1501, 1504, 1521, 1603, 1658, 1699, 2267, 2959, 2982, 2999, 3056, 3146, 3152, 3155, 3179, 3190, 3206, 3218
Zero-point energy: 471 kJ/mol
Entropy at 298.15 K (vibrations below 60 cm^-1 counted as 60): 462.4 J/(mol K)
Rotational constants (GHz): 3.360, 0.329, 0.301

22
COC/C=C/C=C\C=C/C#N
C -1.30 1.41 1.86
C 0.27 -0.58 0.18
H 2.42 -1.51 -2.03
H -2.37 3.21 2.21
H 0.72 -0.98 -4.42
H 2.26 -0.19 -4.01
H -0.05 0.30 -0.36
C -2.25 2.05 4.01
O 0.86 -0.24 -2.49
C 1.33 -1.44 -1.92
H -0.93 -0.07 3.38
C -1.98 2.29 2.62
N -2.46 1.85 5.13
C -0.06 -0.72 1.58
H 0.80 0.79 -4.22
H 1.29 -2.41 0.04
C 1.18 -0.16 -3.86
C -0.76 0.16 2.34
H -1.15 1.68 0.82
H 0.91 -2.30 -2.45
C 0.96 -1.52 -0.48
H 0.29 -1.62 2.07

**O/N=C/[C@@H]1CCN(/C=N/c2[nH]cc3ccccc23)CS1, C14H16N4OS**

Vibrational wavenumbers, cm⁻¹: 22, 28, 37, 61, 88, 105, 122, 190, 199, 212, 236, 266, 282, 309, 326, 357, 384, 399, 409, 431, 446, 467, 471, 516, 545, 565, 592, 612, 616, 650, 673, 692, 716, 728, 753, 759, 764, 787, 842, 844, 864, 903, 944, 947, 957, 978, 980, 983, 989, 1012, 1014, 1085, 1087, 1112, 1116, 1158, 1173, 1182, 1203, 1228, 1247, 1266, 1278, 1294, 1298, 1320, 1330, 1338, 1381, 1392, 1397, 1406, 1414, 1438, 1448, 1452, 1466, 1471, 1492, 1504, 1531, 1573, 1581, 1668, 1682, 1695, 3044, 3057, 3067, 3070, 3096, 3098, 3124, 3127, 3157, 3173, 3180, 3192, 3202, 3276, 3664, 3841
Zero-point energy: 760 kJ/mol
Entropy at 298.15 K (vibrations below 60 cm^-1 counted as 60): 563.0 J/(mol K)
Rotational constants (GHz): 0.898, 0.127, 0.116

36
O/N=C/[C@@H]1CCN(/C=N/c2[nH]cc3ccccc23)CS1
H -1.28 -1.99 -2.44
C 1.39 5.11 1.83
H -0.30 -4.52 0.40
H -0.61 -2.42 1.46
C 3.67 2.58 0.27
H 1.35 6.05 2.36
N 3.09 1.49 -0.32
H -2.78 -1.70 -0.54
H 3.59 0.74 -0.78
H -1.46 -5.25 -1.71
H -4.67 -4.61 -1.82
S 0.51 -3.06 -1.24
C 0.15 3.26 0.83
C -1.92 -1.45 0.07
C 1.74 1.49 -0.21
N -0.92 -0.81 -0.78
H -0.79 2.79 0.57
C -0.09 0.12 -0.24
N 1.04 0.43 -0.76
H 4.73 2.72 0.28
H 0.24 -1.06 -2.47
C -0.82 -3.76 -0.19
C 2.63 3.34 0.78
N -3.04 -4.14 -1.03
H -2.21 -3.15 1.33
C 0.16 4.45 1.49
C 2.60 4.58 1.48
H 3.52 5.09 1.72
C -1.39 -2.71 0.76
H -0.77 4.92 1.77
C -0.44 -1.64 -1.85
C -1.81 -4.46 -1.05
H -2.23 -0.72 0.82
C 1.39 2.66 0.47
O -3.78 -4.94 -1.93
H -0.48 0.59 0.67

**O/N=C\[C@@H]1CCN(/C=N\c2[nH]cc3ccccc23)CS1, C14H16N4OS**

Vibrational wavenumbers, cm⁻¹: 21, 33, 43, 51, 74, 95, 143, 177, 183, 203, 217, 248, 309, 322, 351, 363, 404, 420, 434, 438, 440, 521, 533, 553, 565, 578, 586, 613, 636, 648, 678, 712, 718, 723, 758, 762, 764, 792, 847, 865, 866, 901, 904, 924, 934, 950, 964, 978, 985, 1010, 1032, 1062, 1087, 1111, 1125, 1152, 1162, 1176, 1187, 1214, 1241, 1261, 1269, 1286, 1313, 1324, 1331, 1334, 1376, 1390, 1391, 1395, 1404, 1418, 1442, 1465, 1471, 1476, 1491, 1504, 1522, 1567, 1581, 1668, 1688, 1703, 3036, 3044, 3061, 3066, 3093, 3106, 3125, 3164, 3175, 3175, 3182, 3193, 3202, 3275, 3664, 3845
Zero-point energy: 761 kJ/mol
Entropy at 298.15 K (vibrations below 60 cm^-1 counted as 60): 561.2 J/(mol K)
Rotational constants (GHz): 0.743, 0.153, 0.149

36
O/N=C\[C@@H]1CCN(/C=N\c2[nH]cc3ccccc23)CS1
H 2.56 2.17 2.59
H -3.95 -0.45 0.38
H -4.46 -2.28 -1.27
H 1.33 2.91 0.58
C -1.78 -0.39 -1.93
C -0.69 -0.00 -2.76
C -3.63 -1.59 -1.37
H 5.04 0.52 4.42
N 0.41 1.10 0.16
H 2.92 -0.19 2.01
H -3.02 -2.99 -3.85
C -0.84 1.64 0.37
H 2.42 1.59 0.20
H 0.83 1.89 2.79
H -0.17 -0.87 -0.27
H 1.34 -0.44 4.60
C -2.28 0.10 -0.72
N -2.01 1.21 0.06
H 0.35 -0.42 -4.56
H 1.57 -0.56 -0.23
C 1.72 1.58 2.24
H -0.05 0.82 -2.47
O 4.30 0.47 3.81
C 2.00 0.11 2.52
C 0.62 -0.33 0.24
C -0.47 -0.70 -3.92
H -1.11 -2.30 -5.23
C -1.32 -1.78 -4.31
C -2.64 -1.47 -2.33
S 0.64 -0.95 1.95
N 3.26 0.04 4.65
N -3.40 -0.63 -0.43
H -0.81 2.61 0.86
C 1.52 1.86 0.75
C 2.18 -0.12 3.99
C -2.38 -2.17 -3.54